Computed effects of one substituent (gas phase, 298.15 K, machine-learned potential, ±2 kJ/mol)

Bond dissociation enthalpy:

{"substituent": "dimethylamino", "molecule": "COc1cc(N(C)C)no1", "product": "COc1[c]c(N(C)C)no1 + [H]", "bond_dissociation_enthalpy_kj_per_mol": 505}
{"substituent": "cyclopropyl", "molecule": "COc1cc(C2CC2)no1", "product": "COc1[c]c(C2CC2)no1 + [H]", "bond_dissociation_enthalpy_kj_per_mol": 506}
{"substituent": "tert-butyl", "molecule": "COc1cc(C(C)(C)C)no1", "product": "COc1[c]c(C(C)(C)C)no1 + [H]", "bond_dissociation_enthalpy_kj_per_mol": 506}
{"substituent": "amino", "molecule": "COc1cc(N)no1", "product": "COc1[c]c(N)no1 + [H]", "bond_dissociation_enthalpy_kj_per_mol": 509}
{"substituent": "aminomethyl", "molecule": "COc1cc(CN)no1", "product": "COc1[c]c(CN)no1 + [H]", "bond_dissociation_enthalpy_kj_per_mol": 509}
{"substituent": "acetoxy", "molecule": "COc1cc(OC(C)=O)no1", "product": "COc1[c]c(OC(C)=O)no1 + [H]", "bond_dissociation_enthalpy_kj_per_mol": 510}
{"substituent": "H", "molecule": "COc1ccno1", "product": "COc1[c]cno1 + [H]", "bond_dissociation_enthalpy_kj_per_mol": 510}
{"substituent": "benzyl", "molecule": "COc1cc(Cc2ccccc2)no1", "product": "COc1[c]c(Cc2ccccc2)no1 + [H]", "bond_dissociation_enthalpy_kj_per_mol": 510}
{"substituent": "methylthio", "molecule": "COc1cc(SC)no1", "product": "COc1[c]c(SC)no1 + [H]", "bond_dissociation_enthalpy_kj_per_mol": 511}
{"substituent": "mercapto", "molecule": "COc1cc(S)no1", "product": "COc1[c]c(S)no1 + [H]", "bond_dissociation_enthalpy_kj_per_mol": 511}
{"substituent": "methyl", "molecule": "COc1cc(C)no1", "product": "COc1[c]c(C)no1 + [H]", "bond_dissociation_enthalpy_kj_per_mol": 512}
{"substituent": "ethynyl", "molecule": "C#Cc1cc(OC)on1", "product": "C#Cc1[c]c(OC)on1 + [H]", "bond_dissociation_enthalpy_kj_per_mol": 513}
{"substituent": "methoxy", "molecule": "COc1cc(OC)on1", "product": "COc1[c]c(OC)on1 + [H]", "bond_dissociation_enthalpy_kj_per_mol": 513}
{"substituent": "hydroxy", "molecule": "COc1cc(O)no1", "product": "COc1[c]c(O)no1 + [H]", "bond_dissociation_enthalpy_kj_per_mol": 514}
{"substituent": "bromo", "molecule": "COc1cc(Br)no1", "product": "COc1[c]c(Br)no1 + [H]", "bond_dissociation_enthalpy_kj_per_mol": 515}
{"substituent": "trifluoromethyl", "molecule": "COc1cc(C(F)(F)F)no1", "product": "COc1[c]c(C(F)(F)F)no1 + [H]", "bond_dissociation_enthalpy_kj_per_mol": 515}
{"substituent": "methoxycarbonyl", "molecule": "COC(=O)c1cc(OC)on1", "product": "COC(=O)c1[c]c(OC)on1 + [H]", "bond_dissociation_enthalpy_kj_per_mol": 516}
{"substituent": "formyl", "molecule": "COc1cc(C=O)no1", "product": "COc1[c]c(C=O)no1 + [H]", "bond_dissociation_enthalpy_kj_per_mol": 516}
{"substituent": "cyano", "molecule": "COc1cc(C#N)no1", "product": "COc1[c]c(C#N)no1 + [H]", "bond_dissociation_enthalpy_kj_per_mol": 516}
{"substituent": "carboxy", "molecule": "COc1cc(C(=O)O)no1", "product": "COc1[c]c(C(=O)O)no1 + [H]", "bond_dissociation_enthalpy_kj_per_mol": 518}

{"substituent": "4-chlorophenyl", "molecule": "CC(=O)OC(CC1CCC1)c1ccc(Cl)cc1", "product": "CC(=O)O[CH]c1ccc(Cl)cc1 + [CH2]C1CCC1", "bond_dissociation_enthalpy_kj_per_mol": 322}
{"substituent": "dihydroxyboryl", "molecule": "CC(=O)OC(CC1CCC1)B(O)O", "product": "CC(=O)O[CH]B(O)O + [CH2]C1CCC1", "bond_dissociation_enthalpy_kj_per_mol": 337}
{"substituent": "cyclopropyl", "molecule": "CC(=O)OC(CC1CCC1)C1CC1", "product": "CC(=O)O[CH]C1CC1 + [CH2]C1CCC1", "bond_dissociation_enthalpy_kj_per_mol": 365}
{"substituent": "tert-butyl", "molecule": "CC(=O)OC(CC1CCC1)C(C)(C)C", "product": "CC(=O)O[CH]C(C)(C)C + [CH2]C1CCC1", "bond_dissociation_enthalpy_kj_per_mol": 369}
{"substituent": "H", "molecule": "CC(=O)OCCC1CCC1", "product": "[CH2]OC(C)=O + [CH2]C1CCC1", "bond_dissociation_enthalpy_kj_per_mol": 372}
{"substituent": "bromo", "molecule": "CC(=O)OC(Br)CC1CCC1", "product": "CC(=O)O[CH]Br + [CH2]C1CCC1", "bond_dissociation_enthalpy_kj_per_mol": 384}

Loss of hydrogen from the alcohol:

{"substituent": "tert-butyl", "molecule": "CC(C)(C)C(CO)CCCl", "product": "CC(C)(C)C(C=O)CCCl + [H][H]", "reaction_enthalpy_kj_per_mol": 63}
{"substituent": "hydroxymethyl", "molecule": "OCC(CO)CCCl", "product": "O=CC(CO)CCCl + [H][H]", "reaction_enthalpy_kj_per_mol": 67}
{"substituent": "H", "molecule": "OCCCCCl", "product": "O=CCCCCl + [H][H]", "reaction_enthalpy_kj_per_mol": 67}
{"substituent": "4-aminophenyl", "molecule": "Nc1ccc(C(CO)CCCl)cc1", "product": "Nc1ccc(C(C=O)CCCl)cc1 + [H][H]", "reaction_enthalpy_kj_per_mol": 71}
{"substituent": "4-pyridyl", "molecule": "OCC(CCCl)c1ccncc1", "product": "O=CC(CCCl)c1ccncc1 + [H][H]", "reaction_enthalpy_kj_per_mol": 73}
{"substituent": "methylthio", "molecule": "CSC(CO)CCCl", "product": "CSC(C=O)CCCl + [H][H]", "reaction_enthalpy_kj_per_mol": 74}
{"substituent": "aminomethyl", "molecule": "NCC(CO)CCCl", "product": "NCC(C=O)CCCl + [H][H]", "reaction_enthalpy_kj_per_mol": 78}